## Calculated conformers (gas phase, atoms numbered as in the SMILES, hydrogens last, ±0.4 kJ/mol)

### C=Cc1cscc1C#N

{"conformer": "1", "shape": "C1-C2-C3-C4 -180°", "delta_e_kj_per_mol": 0.00}
{"conformer": "2", "shape": "C1-C2-C3-C4 0°", "delta_e_kj_per_mol": 1.07}

### C/N=C/CS(C)(=O)=O

{"conformer": "1", "shape": "N2-C3-C4-S5 104°; C3-C4-S5-C6 -69°", "delta_e_kj_per_mol": 0.00}
{"conformer": "2", "shape": "N2-C3-C4-S5 124°; C3-C4-S5-C6 -179°", "delta_e_kj_per_mol": 9.08}
{"conformer": "3", "shape": "N2-C3-C4-S5 119°; C3-C4-S5-C6 70°", "delta_e_kj_per_mol": 12.37}

### CC(C)c1cc(CN)nc(O)n1

{"conformer": "1", "shape": "C1-C2-C4-C5 114°; C5-C6-C7-N8 131°; C6-C7-N8-H23 -63°; N9-C10-O11-H25 0°", "delta_e_kj_per_mol": 0.00}
{"conformer": "2", "shape": "C1-C2-C4-C5 118°; C5-C6-C7-N8 180°; C6-C7-N8-H23 57°; N9-C10-O11-H25 -180°", "delta_e_kj_per_mol": 0.59}
{"conformer": "3", "shape": "C1-C2-C4-C5 36°; C5-C6-C7-N8 142°; C6-C7-N8-H23 -63°; N9-C10-O11-H25 -179°", "delta_e_kj_per_mol": 2.00}
{"conformer": "4", "shape": "C1-C2-C4-C5 -66°; C5-C6-C7-N8 -133°; C6-C7-N8-H23 63°; N9-C10-O11-H25 0°", "delta_e_kj_per_mol": 3.72}
{"conformer": "5", "shape": "C1-C2-C4-C5 -63°; C5-C6-C7-N8 -176°; C6-C7-N8-H23 -56°; N9-C10-O11-H25 -180°", "delta_e_kj_per_mol": 4.16}